# Conformers (computed, gas phase, atoms numbered as in the SMILES, hydrogens last, ±0.4 kJ/mol)

## COc1c[nH]c2cc(S(C)(=O)=O)ccc12

conformer	shape	energy above the lowest (kJ/mol)
1	C1-O2-C3-C4 -1°; C7-C8-S9-C10 -97°	0.0
2	C1-O2-C3-C4 -110°; C7-C8-S9-C10 -97°	8.6
3	C1-O2-C3-C4 -109°; C7-C8-S9-C10 96°	9.1

## COc1ccc2c(C(C)C)c[nH]c2c1

conformer	shape	energy above the lowest (kJ/mol)
1	C1-O2-C3-C4 180°; C6-C7-C8-C9 -69°	0.0
2	C1-O2-C3-C4 -180°; C6-C7-C8-C9 -62°	2.1
3	C1-O2-C3-C4 0°; C6-C7-C8-C9 -63°	4.8
4	C1-O2-C3-C4 -1°; C6-C7-C8-C9 -117°	8.1